# Calculated conformers of C#CCOCOCC(=O)O (isolated molecules, atoms numbered as in the SMILES, hydrogens last, machine-learned potential, ±0.1 kcal/mol)

conformer: shape, relative energy (kcal/mol)
1: C2-C3-O4-C5 69°; C3-O4-C5-O6 73°; O4-C5-O6-C7 65°; C5-O6-C7-C8 -92°; O6-C7-C8-O9 -13°, 0.00
2: C2-C3-O4-C5 -67°; C3-O4-C5-O6 -67°; O4-C5-O6-C7 -69°; C5-O6-C7-C8 -77°; O6-C7-C8-O9 5°, 0.27
3: C2-C3-O4-C5 180°; C3-O4-C5-O6 67°; O4-C5-O6-C7 67°; C5-O6-C7-C8 77°; O6-C7-C8-O9 -6°, 1.16
4: C2-C3-O4-C5 -65°; C3-O4-C5-O6 -67°; O4-C5-O6-C7 -69°; C5-O6-C7-C8 -93°; O6-C7-C8-O9 170°; hydrogen bond O10-H···O6 1.99 Å, 1.69
5: C2-C3-O4-C5 179°; C3-O4-C5-O6 68°; O4-C5-O6-C7 65°; C5-O6-C7-C8 179°; O6-C7-C8-O9 180°; hydrogen bond O10-H···O6 1.93 Å, 2.36